Geometry, calculated (isolated molecules, Å, at the energy minimum)

C#Cc1cccnc1Cl, C7H4ClN

Rotational constants (GHz): 2.005, 1.424, 0.833

13
C#Cc1cccnc1Cl C7H4ClN
H 1.22 1.04 -2.84
C -0.08 -0.23 0.51
C -0.97 0.41 -0.35
N 1.70 0.09 -1.09
C -0.51 0.88 -1.58
H -1.18 1.38 -2.27
Cl 2.40 -1.13 1.09
C -0.91 -1.12 2.84
H -1.25 -1.48 3.78
C 1.25 -0.35 0.07
C 0.82 0.70 -1.90
C -0.51 -0.72 1.78
H -2.00 0.53 -0.05

OCSSCc1ccccc1, C8H10OS2

Rotational constants (GHz): 1.326, 0.649, 0.539

21
OCSSCc1ccccc1 C8H10OS2
C 1.34 -1.26 -2.03
S -0.39 -1.65 -2.46
H 1.90 -1.41 -2.96
C -0.17 2.22 0.45
H -2.70 -0.71 -0.52
H -2.40 -1.62 0.97
C 0.04 -0.35 1.50
H 0.13 -1.35 1.89
C -1.92 -1.13 0.12
H -0.25 3.21 0.03
H 1.54 2.69 1.67
C -1.06 1.23 0.06
C 0.94 0.64 1.89
C 0.83 1.93 1.37
O 1.58 0.06 -1.64
C -0.97 -0.06 0.57
H 1.72 0.40 2.60
H 1.14 0.22 -0.80
H 1.64 -1.99 -1.29
H -1.83 1.45 -0.67
S -1.13 -2.51 -0.77

OC[C@@H]1C[C@@H]1/C=C/OC(F)(F)F, C7H9F3O2

Rotational constants (GHz): 1.901, 0.381, 0.346

21
OC[C@@H]1C[C@@H]1/C=C/OC(F)(F)F C7H9F3O2
H -1.09 1.47 -1.09
H -1.27 -0.69 -2.02
C 1.12 -0.33 -0.60
H 0.61 -2.20 -1.68
O -1.21 1.39 -2.04
F -1.97 0.30 4.31
H 2.31 -1.62 -1.98
H 1.01 0.56 2.00
H -0.82 -1.08 0.16
C -0.98 0.67 3.52
C 0.16 -0.01 1.63
C -0.68 0.13 -2.43
C 0.07 -0.51 0.41
F -1.27 1.87 3.02
H -0.78 0.09 -3.51
C 0.76 -0.02 -2.04
H 1.44 0.66 -2.54
F 0.12 0.81 4.26
H 2.02 0.14 -0.24
C 1.30 -1.37 -1.69
O -0.84 -0.26 2.56

CS[C@@](C)(C(=O)O)C(=O)c1nnc(NO)c([N+](=O)[O-])c1C, C10H12N4O6S

Rotational constants (GHz): 0.604, 0.176, 0.155

33
CS[C@@](C)(C(=O)O)C(=O)c1nnc(NO)c([N+](=O)[O-])c1C C10H12N4O6S
H 0.55 -5.02 0.85
H -0.55 -0.87 3.63
O 0.45 4.03 -2.80
H -0.28 4.61 -3.02
H -1.65 -1.41 -1.65
O -1.35 1.57 -3.79
C 0.12 2.63 -0.96
H 1.18 -1.09 3.96
C -0.36 0.28 0.18
H -0.49 -3.74 0.19
H 1.25 4.25 -1.00
C 1.94 -1.18 1.23
C 0.46 -3.95 0.66
N -1.52 2.20 -2.77
C -0.54 -0.99 0.97
C 0.45 -0.69 3.25
H 1.29 -3.63 0.03
H 0.62 0.37 3.13
C 0.61 -1.40 1.90
N 0.78 2.28 0.14
N 0.38 3.92 -1.40
O -2.26 3.17 -2.64
C -2.09 -0.41 -1.58
H 3.72 -0.76 1.55
H -2.95 -0.49 -0.92
H -2.41 -0.10 -2.57
S 0.54 -3.18 2.29
O 2.12 -1.37 0.05
C -1.09 0.54 -1.00
O 2.92 -0.82 2.07
C -0.81 1.77 -1.57
O -1.57 -1.61 0.90
N 0.53 1.11 0.70

COC(=O)N[C@@H](c1cc(C(F)F)ncn1)S(C)(=O)=O, C9H11F2N3O4S

Rotational constants (GHz): 0.559, 0.195, 0.169

30
COC(=O)N[C@@H](c1cc(C(F)F)ncn1)S(C)(=O)=O C9H11F2N3O4S
C -2.31 -1.48 1.65
H 1.53 -4.11 2.71
H 0.01 0.35 1.31
C 0.97 -1.96 1.32
H -1.92 -2.45 1.34
H -0.68 2.62 0.11
H -1.83 -1.13 2.55
F 1.06 5.02 -1.71
N 0.66 0.25 -1.87
H -3.39 -1.53 1.77
C -0.23 -0.11 0.35
N 0.43 -1.36 0.22
C -0.11 4.39 -1.96
C 0.91 1.05 -2.90
H 2.86 -4.53 1.61
C 0.10 0.81 -0.80
H -0.47 4.69 -2.94
C -0.21 2.17 -0.75
O 0.78 -1.61 2.46
F -0.99 4.78 -1.02
C 2.30 -3.72 2.06
H 1.36 0.60 -3.77
H 0.75 -1.62 -0.70
O 1.72 -3.01 0.96
O -2.59 0.95 0.75
H 2.96 -3.07 2.63
C 0.12 2.90 -1.88
O -2.43 -0.91 -0.89
N 0.67 2.36 -2.97
S -2.04 -0.32 0.35

C/C([SiH3])=N\O, C2H7NOSi

Rotational constants (GHz): 7.583, 2.443, 1.910

12
C/C([SiH3])=N\O C2H7NOSi
O 2.28 0.46 0.04
H 0.76 -0.48 1.87
N 1.19 0.13 -0.78
H -1.97 -1.69 -0.62
H -0.94 -0.00 1.77
Si -1.39 -0.43 -1.13
H 0.34 1.21 1.65
H 3.00 0.52 -0.59
H -2.41 0.63 -0.95
H -1.02 -0.56 -2.54
C 0.05 0.19 1.39
C 0.11 0.00 -0.10